## Calculated bonds broken and formed (gas phase, 298.15 K, bond dissociation enthalpies in kJ/mol, from a machine-learned potential, ±2 kJ/mol)

NCCC1CCCC1 + CCl -> CCCC1CCCC1 + NCl; broken C-N in NCCC1CCCC1 356.4, C-Cl in CCl 349.7; formed C-C in CCCC1CCCC1 373.5, N-Cl in NCl 256.4; ΔH 706.1 - 629.9 = 76.2 kJ/mol

NCCSC1CC1 + Cl -> NCCSC1CC1Cl + [H][H]; broken C-H in NCCSC1CC1 455.8, Cl-H in Cl 431.1; formed C-Cl in NCCSC1CC1Cl 381.9, H-H in [H][H] 435.4; ΔH 886.9 - 817.3 = 69.6 kJ/mol

NCCc1nnns1 + CCl -> CCN + ClCc1nnns1; broken C-C in NCCc1nnns1 309.8, C-Cl in CCl 349.7; formed C-C in CCN 345.1, C-Cl in ClCc1nnns1 297.0; ΔH 659.5 - 642.1 = 17.4 kJ/mol

NCNc1ccnnn1 + Cl -> ClCNc1ccnnn1 + N; broken C-N in NCNc1ccnnn1 340.2, Cl-H in Cl 431.1; formed C-Cl in ClCNc1ccnnn1 319.1, N-H in N 448.6; ΔH 771.3 - 767.7 = 3.6 kJ/mol